Calculated positions (Å) and forces (eV/Å, ±0.009), a distorted molecule. Atoms in the order of the SMILES, hydrogens last

C[Si](C)(C)/C=[O+]\[O-]

Energy above the relaxed shape: 2.923 eV

Positions:
C1 -0.512 0.777 -1.585
Si2 0.019 -0.032 -0.024
C3 1.896 -0.596 -0.323
C4 -1.010 -1.358 0.514
C5 0.215 1.441 1.392
O6 -0.752 1.951 1.750
O7 -1.976 1.557 1.049
H8 0.093 1.492 -1.943
H9 -0.575 0.025 -2.446
H10 -1.604 1.076 -1.342
H11 1.907 -1.614 -0.979
H12 2.552 0.057 -0.559
H13 2.233 -1.029 0.558
H14 -0.659 -1.947 1.681
H15 -2.046 -1.059 0.784
H16 -0.990 -2.268 -0.088
H17 1.267 1.757 1.851

Forces:
C1 -4.428 -3.533 0.276
Si2 3.479 2.074 -0.438
C3 -6.349 -6.368 0.098
C4 -0.993 -3.547 4.849
C5 8.174 -4.934 -3.213
O6 -6.895 4.135 2.504
O7 0.842 -0.073 0.515
H8 1.898 3.048 -0.925
H9 0.060 0.626 1.266
H10 1.850 0.119 -0.805
H11 -0.038 2.707 0.810
H12 4.189 4.481 -2.314
H13 0.632 -0.674 2.168
H14 -0.627 2.089 -3.290
H15 0.682 -0.151 -0.573
H16 -0.138 0.302 -0.397
H17 -2.338 -0.304 -0.528